Calculated reaction thermochemistry (isolated molecules, 298.15 K, ±0.7 kcal/mol):

{"reaction": "COC=CB(O)O + Cl (hydrogen chloride) -> COC(Cl)CB(O)O", "type": "addition of hydrogen chloride to the C=C bond", "delta_h_kcal_per_mol": -14.2}
{"reaction": "COCC1NC(=O)C1c1ccc(C(F)(F)F)cc1 + C (methane) -> CC1NC(=O)C1c1ccc(C(F)(F)F)cc1 + COC (dimethyl ether)", "type": "exchange of groups with methane", "delta_h_kcal_per_mol": 5.7}
{"reaction": "CCC1CCC(C2CC2)C(C2CC2)C1 + ClCl (chlorine) -> CCC1CCC(Cl)(C2CC2)C(C2CC2)C1 + Cl (hydrogen chloride)", "type": "chlorination of a saturated carbon", "delta_h_kcal_per_mol": -32.2}
{"reaction": "N#CC1CCC([SiH3])C1 + O (water) -> NC(=O)C1CCC([SiH3])C1", "type": "addition of water to the C≡N bond", "delta_h_kcal_per_mol": -17.1}